**Bonds broken and formed, calculated (gas phase, 298.15 K, bond dissociation enthalpies in kJ/mol, from a machine-learned potential, ±2 kJ/mol)**

CCCCCCCS + S → SCCCCS + CCC; broken C-C in CCCCCCCS 371, S-H in S 380; formed C-S in SCCCCS 312, C-H in CCC 424; ΔH 751 - 736 = 15 kJ/mol

COCCCCCC=O + OO → COCCCCO + O=CCO; broken C-C in COCCCCCC=O 345, O-O in OO 210; formed C-O in COCCCCO 402, C-O in O=CCO 369; ΔH 555 - 771 = -216 kJ/mol